Tautomeric equilibria, computed (gas phase, 298.15 K, ±0.2 to 0.7 kcal/mol)

tautomer A,tautomer B,ΔH (A to B) (kcal/mol),ΔG (A to B) (kcal/mol)
N=C(O)C=S,NC(=O)C=S,-10.1,-11.0
C=C(O)C=C(C)COC=C[Si](C)(C)C,C=C(COC=C[Si](C)(C)C)CC(C)=O,-10.0,-10.6
C=C(O)CC(=C)COC=C[Si](C)(C)C,C=C(COC=C[Si](C)(C)C)CC(C)=O,-11.1,-12.4
CC(=O)C=C(C)COC=C[Si](C)(C)C,C=C(COC=C[Si](C)(C)C)CC(C)=O,2.9,2.9
C=C(C=C(C)O)COC=C[Si](C)(C)C,C=C(COC=C[Si](C)(C)C)CC(C)=O,-5.5,-6.5
C=C(O)Oc1ccc2c(c1)OC(=NC(C)=O)C2,CC(=O)Nc1cc2ccc(OC(C)=O)cc2o1,-31.7,-32.7
C=C(O)Oc1ccc2cc(N=C(C)O)oc2c1,CC(=O)Nc1cc2ccc(OC(C)=O)cc2o1,-31.6,-32.9
CC(=O)Oc1ccc2cc(N=C(C)O)oc2c1,CC(=O)Nc1cc2ccc(OC(C)=O)cc2o1,-7.5,-8.2
C=C(O)Oc1ccc2cc(NC(C)=O)oc2c1,CC(=O)Nc1cc2ccc(OC(C)=O)cc2o1,-24.1,-24.7